## Conformers, calculated (gas phase, atoms numbered as in the SMILES, hydrogens last, machine-learned potential, ±0.1 kcal/mol)

### CN(C)c1ccc(CC(=O)O)o1

conformer: shape | energy above the lowest (kcal/mol)
1: C1-N2-C4-C5 -4°; C6-C7-C8-C9 110°; C7-C8-C9-O10 -10°; C8-C9-O11-H23 179° | 0.00
2: C1-N2-C4-C5 139°; C6-C7-C8-C9 -117°; C7-C8-C9-O10 -131°; C8-C9-O11-H23 179° | 0.32
3: C1-N2-C4-C5 7°; C6-C7-C8-C9 -116°; C7-C8-C9-O10 -123°; C8-C9-O11-H23 -180° | 0.34
4: C1-N2-C4-C5 -139°; C6-C7-C8-C9 -121°; C7-C8-C9-O10 -125°; C8-C9-O11-H23 -179° | 0.41
5: C1-N2-C4-C5 138°; C6-C7-C8-C9 0°; C7-C8-C9-O10 2°; C8-C9-O11-H23 -180° | 0.55

### CN(C)c1ccc(P(C)C)o1

1: C1-N2-C4-C5 141°; C6-C7-P8-C9 -130° | 0.00
2: C1-N2-C4-C5 6°; C6-C7-P8-C9 6° | 1.55

### CN(C)c1ccc(S)o1

1: C1-N2-C4-C5 9°; C6-C7-S8-H18 -101° | 0.00
2: C1-N2-C4-C5 -5°; C6-C7-S8-H18 -9° | 3.01

### COC(=O)c1ccc(-c2ccc(Cl)cc2)o1

1: C1-O2-C3-O4 0°; O2-C3-C5-C6 -1°; C7-C8-C9-C10 180° | 0.00
2: C1-O2-C3-O4 0°; O2-C3-C5-C6 -180°; C7-C8-C9-C10 0° | 0.01

### COC(=O)c1ccc(B(O)O)o1

1: C1-O2-C3-O4 0°; O2-C3-C5-C6 -1°; C7-C8-B9-O10 0°; C8-B9-O10-H18 -180°; C8-B9-O11-H19 0° | 0.00
2: C1-O2-C3-O4 0°; O2-C3-C5-C6 -178°; C7-C8-B9-O10 1°; C8-B9-O10-H18 0°; C8-B9-O11-H19 -180° | 3.25
3: C1-O2-C3-O4 0°; O2-C3-C5-C6 179°; C7-C8-B9-O10 -1°; C8-B9-O10-H18 180°; C8-B9-O11-H19 -180° | 5.11

### COC(=O)c1ccc(C(=O)N=[N+]=[N-])o1

1: C1-O2-C3-O4 0°; O2-C3-C5-C6 -180°; C7-C8-C9-O10 -180°; C8-C9-N11-N12 180° | 0.00
2: C1-O2-C3-O4 0°; O2-C3-C5-C6 -180°; C7-C8-C9-O10 0°; C8-C9-N11-N12 180° | 0.05
3: C1-O2-C3-O4 0°; O2-C3-C5-C6 0°; C7-C8-C9-O10 1°; C8-C9-N11-N12 -180° | 0.37
4: C1-O2-C3-O4 0°; O2-C3-C5-C6 0°; C7-C8-C9-O10 -179°; C8-C9-N11-N12 -180° | 0.54